**Conformers of CC[C@@H]1CCCC[C@H]2[C@@H]1CC[C@@H]2C (computed, gas phase, atoms numbered as in the SMILES, hydrogens last, ±0.1 kcal/mol)**

conformer  shape              ΔE (kcal/mol)
1          C1-C2-C3-C4 -176°  0.00
2          C1-C2-C3-C4 -72°   0.13
3          C1-C2-C3-C4 -59°   0.80
4          C1-C2-C3-C4 -72°   1.85
5          C1-C2-C3-C4 -178°  1.90